**Reaction enthalpies from bond strengths (computed, gas phase, 298.15 K, bond dissociation enthalpies in kJ/mol, ±2 kJ/mol)**

C=Cc1ccnc(Br)n1 + ClCl -> C=Cc1nc(Br)ncc1Cl + Cl
Broken: C-H in C=Cc1ccnc(Br)n1 481, Cl-Cl in ClCl 242
Formed: C-Cl in C=Cc1nc(Br)ncc1Cl 404, H-Cl in Cl 431
ΔH = 723 - 835 = -112 kJ/mol